## Calculated conformers of Cc1ccc(C[C@H](S)C#N)cc1 (isolated molecules, atoms numbered as in the SMILES, hydrogens last, from a machine-learned potential, ±0.1 kcal/mol)

conformer	shape	energy above the lowest (kcal/mol)
1	C4-C5-C6-C7 -98°; C5-C6-C7-S8 61°; C6-C7-S8-H21 -61°	0.00
2	C4-C5-C6-C7 -91°; C5-C6-C7-S8 -172°; C6-C7-S8-H21 -65°	0.64
3	C4-C5-C6-C7 -75°; C5-C6-C7-S8 -66°; C6-C7-S8-H21 58°	0.77
4	C4-C5-C6-C7 -79°; C5-C6-C7-S8 -66°; C6-C7-S8-H21 -71°	1.29
5	C4-C5-C6-C7 -98°; C5-C6-C7-S8 57°; C6-C7-S8-H21 166°	1.33